Bond dissociation enthalpies (computed, isolated molecules, 298.15 K, machine-learned potential, ±0.6 kcal/mol)

C=CC(OCC=CC#CC)[N+](=O)[O-]:

bond,radicals formed,bond dissociation enthalpy (kcal/mol)
C-C,[CH]=C + CC#CC=CCO[CH][N+](=O)[O-],96.2
C-O,C=C[CH][N+](=O)[O-] + CC#CC=CC[O],74.9
C-O,C=CC([O])[N+](=O)[O-] + [CH2]C=CC#CC,72.1
C-C,[CH2]OC(C=C)[N+](=O)[O-] + [CH]=CC#CC,105.2
C-C,[CH]=CCOC(C=C)[N+](=O)[O-] + [C]#CC,141.3
C-C,[C]#CC=CCOC(C=C)[N+](=O)[O-] + [CH3],127.0
C-H,[CH]=CC(OCC=CC#CC)[N+](=O)[O-] + [H],112.3
C-H,C=[C]C(OCC=CC#CC)[N+](=O)[O-] + [H],112.2
C-H,C=C[C](OCC=CC#CC)[N+](=O)[O-] + [H],82.7
C-H,C=CC(O[CH]C=CC#CC)[N+](=O)[O-] + [H],82.0
C-H,C=CC(OC[C]=CC#CC)[N+](=O)[O-] + [H],111.4
C-H,C=CC(OCC=[C]C#CC)[N+](=O)[O-] + [H],102.8
C-H,[CH2]C#CC=CCOC(C=C)[N+](=O)[O-] + [H],88.7
C-N,C=C[CH]OCC=CC#CC + O=[N+][O-],46.5

NC(=O)c1ccnc(Br)c1C(=O)O:

bond,radicals formed,bond dissociation enthalpy (kcal/mol)
C-N,[NH2] + O=[C]c1ccnc(Br)c1C(=O)O,101.4
C-C,N[C]=O + O=C(O)c1[c]ccnc1Br,99.1
C-Br,NC(=O)c1ccn[c]c1C(=O)O + [Br],74.8
C-C,NC(=O)c1[c]c(Br)ncc1 + O=[C]O,99.3
C-O,NC(=O)c1ccnc(Br)c1[C]=O + [OH],107.8
N-H,[NH]C(=O)c1ccnc(Br)c1C(=O)O + [H],113.1
C-H,NC(=O)c1[c]cnc(Br)c1C(=O)O + [H],114.4
C-H,NC(=O)c1c[c]nc(Br)c1C(=O)O + [H],109.2
O-H,NC(=O)c1ccnc(Br)c1C([O])=O + [H],110.3

CC(=O)C1=CCCC1Cl:

bond,radicals formed,bond dissociation enthalpy (kcal/mol)
C-C,[CH3] + O=[C]C1=CCCC1Cl,85.6
C-C,C[C]=O + ClC1[C]=CCC1,101.5
C-Cl,CC(=O)C1=CCC[CH]1 + [Cl],72.0
C-H,[CH2]C(=O)C1=CCCC1Cl + [H],96.7
C-H,CC(=O)C1=[C]CCC1Cl + [H],113.7
C-H,CC(=O)C1=C[CH]CC1Cl + [H],82.4
C-H,CC(=O)C1=CC[CH]C1Cl + [H],97.3
C-H,CC(=O)C1=CCC[C]1Cl + [H],88.0

NC(=S)NC=O:

bond,radicals formed,bond dissociation enthalpy (kcal/mol)
C-N,[NH2] + O=CN[C]=S,98.9
C-N,N[C]=S + [NH]C=O,101.5
C-N,[NH]C(N)=S + [CH]=O,90.4
N-H,[NH]C(=S)NC=O + [H],98.9
N-H,NC(=S)[N]C=O + [H],94.0
C-H,NC(=S)N[C]=O + [H],95.9

COC1CCC(C=O)CC1C(C)(C)C:

bond,radicals formed,bond dissociation enthalpy (kcal/mol)
C-O,[CH3] + CC(C)(C)C1CC(C=O)CCC1[O],82.7
C-O,C[O] + CC(C)(C)C1[CH]CCC(C=O)C1,85.2
C-C,COC1CC[CH]CC1C(C)(C)C + [CH]=O,83.2
C-C,COC1[CH]CC(C=O)CC1 + C[C](C)C,83.1
C-C,COC1CCC(C=O)CC1[C](C)C + [CH3],84.6
C-H,[CH2]OC1CCC(C=O)CC1C(C)(C)C + [H],95.2
C-H,CO[C]1CCC(C=O)CC1C(C)(C)C + [H],95.8
C-H,COC1[CH]CC(C=O)CC1C(C)(C)C + [H],99.2
C-H,COC1C[CH]C(C=O)CC1C(C)(C)C + [H],100.3
C-H,COC1CC[C](C=O)CC1C(C)(C)C + [H],86.3
C-H,COC1CCC([C]=O)CC1C(C)(C)C + [H],89.0
C-H,COC1CCC(C=O)[CH]C1C(C)(C)C + [H],99.0
C-H,COC1CCC(C=O)C[C]1C(C)(C)C + [H],97.1
C-H,[CH2]C(C)(C)C1CC(C=O)CCC1OC + [H],101.7

N#CC1CCCC(CN)N1:

bond,radicals formed,bond dissociation enthalpy (kcal/mol)
C-C,[C]#N + NCC1CCC[CH]N1,111.8
C-C,N#CC1CCC[CH]N1 + [CH2]N,78.1
C-N,[CH2]C1CCCC(C#N)N1 + [NH2],86.6
C-H,N#C[C]1CCCC(CN)N1 + [H],81.6
C-H,N#CC1[CH]CCC(CN)N1 + [H],100.0
C-H,N#CC1C[CH]CC(CN)N1 + [H],99.2
C-H,N#CC1CC[CH]C(CN)N1 + [H],99.4
C-H,N#CC1CCC[C](CN)N1 + [H],91.2
C-H,N#CC1CCCC([CH]N)N1 + [H],91.5
N-H,N#CC1CCCC(C[NH])N1 + [H],99.9
N-H,N#CC1CCCC(CN)[N]1 + [H],97.4

CSC1CC(S(C)(=O)=O)CCC1=O:

bond,radicals formed,bond dissociation enthalpy (kcal/mol)
C-S,[CH3] + CS(=O)(=O)C1CCC(=O)C([S])C1,75.8
C-S,C[S] + CS(=O)(=O)C1C[CH]C(=O)CC1,65.7
C-S,CSC1C[CH]CCC1=O + C[S](=O)=O,71.5
C-S,CSC1CC([S](=O)=O)CCC1=O + [CH3],71.8
C-H,[CH2]SC1CC(S(C)(=O)=O)CCC1=O + [H],94.8
C-H,CS[C]1CC(S(C)(=O)=O)CCC1=O + [H],84.0
C-H,CSC1[CH]C(S(C)(=O)=O)CCC1=O + [H],98.6
C-H,CSC1C[C](S(C)(=O)=O)CCC1=O + [H],97.4
C-H,[CH2]S(=O)(=O)C1CCC(=O)C(SC)C1 + [H],104.8
C-H,CSC1CC(S(C)(=O)=O)[CH]CC1=O + [H],98.6
C-H,CSC1CC(S(C)(=O)=O)C[CH]C1=O + [H],91.9

O=[N+]([O-])c1ccncc1Cc1ccccc1:

bond,radicals formed,bond dissociation enthalpy (kcal/mol)
C-C,O=[N+]([O-])c1[c]cncc1 + [CH2]c1ccccc1,93.1
C-C,[CH2]c1cnccc1[N+](=O)[O-] + [c]1ccccc1,91.3
C-H,O=[N+]([O-])c1[c]cncc1Cc1ccccc1 + [H],115.7
C-H,O=[N+]([O-])c1c[c]ncc1Cc1ccccc1 + [H],108.5
C-H,O=[N+]([O-])c1ccn[c]c1Cc1ccccc1 + [H],107.9
C-H,O=[N+]([O-])c1ccncc1[CH]c1ccccc1 + [H],84.7
C-H,O=[N+]([O-])c1ccncc1Cc1[c]cccc1 + [H],112.6
C-H,O=[N+]([O-])c1ccncc1Cc1c[c]ccc1 + [H],112.7
C-H,O=[N+]([O-])c1ccncc1Cc1cc[c]cc1 + [H],113.1
C-N,O=[N+][O-] + [c]1ccncc1Cc1ccccc1,69.5